Calculated electron affinities of radicals (gas phase, 298.15 K, ±0.5 kcal/mol)

radical,anion,electron affinity (kcal/mol)
Nc1ncncc1[N]O,Nc1ncncc1[N-]O,38.4
Nc1ncncc1N[O],Nc1ncncc1N[O-],34.4
[NH]c1ncnn1C(F)F,[NH-]c1ncnn1C(F)F,60.1
[NH]c1ncon1,[NH-]c1ncon1,53.0
[NH]c1nn(C=CC23CNCCC2CNO3)cc1B(O)O,[NH-]c1nn(C=CC23CNCCC2CNO3)cc1B(O)O,41.6
Nc1nn(C=CC23C[N]CCC2CNO3)cc1B(O)O,Nc1nn(C=CC23C[N-]CCC2CNO3)cc1B(O)O,32.0
Nc1nn(C=CC23CNCCC2C[N]O3)cc1B(O)O,Nc1nn(C=CC23CNCCC2C[N-]O3)cc1B(O)O,15.9
Nc1nn(C=CC23CNCCC2CNO3)cc1B([O])O,Nc1nn(C=CC23CNCCC2CNO3)cc1B([O-])O,82.4
[NH]c1nn[nH]n1,[NH-]c1nn[nH]n1,48.5
NC1=N[N]N=N1,Nc1nn[n-]n1,74.8
[NH]c1nnc(C(=O)O)s1,[NH-]c1nnc(C(=O)O)s1,75.8
Nc1nnc(C([O])=O)s1,Nc1nnc(C(=O)[O-])s1,93.9
[NH]c1nnc(C(Cl)Cl)[nH]1,[NH-]c1nnc(C(Cl)Cl)[nH]1,57.5
NC1=NN=C(C(Cl)Cl)[N]1,Nc1nnc(C(Cl)Cl)[n-]1,72.7
[NH]c1nnc(NC(=O)c2ncc(C(=O)O)[nH]2)o1,[NH-]c1nnc(NC(=O)c2ncc(C(=O)O)[nH]2)o1,58.5
Nc1nnc(NC(=O)c2ncc(C([O])=O)[nH]2)o1,Nc1nnc(NC(=O)c2ncc(C(=O)[O-])[nH]2)o1,101.6
Nc1nnc(NC(=O)C2=NC=C(C(=O)O)[N]2)o1,Nc1nnc(NC(=O)c2ncc(C(=O)O)[n-]2)o1,95.9
[NH]c1nnc(NO)s1,[NH-]c1nnc(NO)s1,54.7
Nc1nnc([N]O)s1,Nc1nnc([N-]O)s1,45.5
Nc1nnc(N[O])s1,Nc1nnc(N[O-])s1,36.3
[NH]c1nnc(O)[nH]1,[NH-]c1nnc(O)[nH]1,41.4
Nc1nnc([O])[nH]1,Nc1nnc([O-])[nH]1,50.1
NC1=NN=C(O)[N]1,Nc1nnc(O)[n-]1,55.3
[NH]c1nnc(OC=O)c(C(NO)NCBr)c1F,[NH-]c1nnc(OC=O)c(C(NO)NCBr)c1F,72.0
Nc1nnc(OC=O)c(C([N]O)NCBr)c1F,Nc1nnc(OC=O)c(C([N-]O)NCBr)c1F,43.3
[NH]c1nncc(F)n1,[NH-]c1nncc(F)n1,71.4